Geometry (calculated, gas phase, Å, at the energy minimum)

29
C9H16N2O2
C 0.883 2.851 2.234
H 2.675 0.854 1.979
H -2.190 0.903 1.005
C 2.690 1.643 1.219
C -2.014 1.725 0.326
H -0.086 3.308 2.052
N -0.691 -2.500 -1.017
N 1.383 2.242 1.009
C -1.212 -4.203 -2.669
C -0.426 -1.202 -0.555
H -0.512 -0.449 -1.321
H -2.870 2.274 -0.038
H -0.675 -3.266 -0.369
H 3.051 1.219 0.283
H -0.408 -4.552 -3.314
H 3.388 2.417 1.536
H 0.782 2.127 3.050
C -0.122 -0.957 0.723
O -0.986 -1.877 -3.173
H 0.973 0.920 -0.487
H -1.271 -4.846 -1.793
O 0.172 0.247 1.278
H 1.581 3.628 2.544
C -0.960 -2.755 -2.331
C -0.783 2.050 -0.054
H -0.088 -1.747 1.464
H -0.610 2.873 -0.737
C 0.466 1.342 0.387
H -2.141 -4.269 -3.230

Structure: C=C[C@H](O/C=C/NC(C)=O)N(C)C

25
C8H13NO2S
H 1.671 -0.331 -2.552
H -0.701 -1.130 -0.397
H 0.412 -2.531 5.141
H 0.746 3.963 -2.702
H -0.545 -3.236 3.821
C 0.565 3.042 -2.169
H 1.225 2.784 -1.355
C -0.391 -2.350 4.433
O 0.060 0.786 -0.730
C -0.785 0.960 -1.845
H -1.299 -2.149 4.999
N -0.274 -1.234 2.278
C -0.049 -1.124 3.624
H 0.380 0.705 1.859
C 1.070 -0.295 -3.457
S -0.678 -0.417 -3.040
H -1.115 2.522 -3.324
H 1.278 0.620 -4.005
H -1.834 0.949 -1.533
C -0.286 -0.255 0.092
C -0.038 -0.176 1.398
O 0.381 -0.106 4.130
H 1.300 -1.156 -4.079
H -0.634 -2.099 1.919
C -0.457 2.259 -2.505

Structure: C=C[C@H](O/C=C/NC(C)=O)SC

31
C13H14FNO2
H 2.756 0.633 1.589
C -1.600 -0.614 -0.538
H -2.540 -1.146 -0.488
N -1.863 -0.168 -2.875
C 0.971 -1.703 4.091
F 2.909 -1.692 5.416
H 3.943 -0.140 3.633
C 2.258 -0.027 2.286
C 0.312 -1.276 2.941
C -1.396 0.397 -4.027
C -2.253 0.179 -5.248
C 0.270 0.049 0.770
H -0.698 -1.601 2.748
C 0.088 1.540 0.801
H -2.722 -0.686 -2.903
H 0.585 3.450 0.070
H -0.242 0.495 -1.766
O -0.987 -0.611 0.677
C 2.267 -1.281 4.309
C 0.724 2.382 -0.009
H -0.592 1.903 1.563
H 1.399 2.027 -0.779
C 0.950 -0.439 2.031
C 2.929 -0.447 3.425
H -1.694 -0.429 -5.957
O -0.354 1.025 -4.067
H 0.886 -0.230 -0.091
H -3.199 -0.311 -5.026
H -2.443 1.143 -5.712
H 0.492 -2.354 4.807
C -1.153 -0.068 -1.671

Structure: C=C[C@H](O/C=C/NC(C)=O)c1ccc(F)cc1

20
C7H10O3
C 0.175 -0.227 -0.799
H -0.227 2.344 -1.694
C 1.555 0.408 1.297
C -1.629 -1.376 1.005
O 1.873 -1.632 0.087
H 0.737 0.398 2.018
C 0.538 1.798 -2.225
H -2.477 0.561 0.974
H 1.054 2.295 -3.032
C 1.266 -0.594 0.217
H 1.607 1.411 0.876
H -0.866 -2.071 0.693
O -0.846 0.559 -0.227
H 1.596 -0.010 -2.441
C -1.696 -0.098 0.621
C 0.830 0.540 -1.908
O -2.532 -1.963 1.851
H 2.484 0.145 1.791
H -3.208 -1.323 2.086
H -0.234 -1.164 -1.191

Structure: C=C[C@H](O/C=C/O)C(C)=O

20
C7H10O3
H -3.321 1.152 0.134
H 1.761 -2.511 -1.163
H 1.927 3.304 -1.190
O -1.969 -0.053 1.250
C 0.650 1.673 -0.816
C 0.259 -1.750 0.109
H -1.192 1.917 1.225
C 0.162 0.601 0.107
H -0.384 -1.868 0.974
C 1.141 -2.662 -0.293
H -2.366 -0.095 -0.835
C 1.622 2.527 -0.506
O 0.081 -0.607 -0.642
H 0.141 1.731 -1.771
H 0.869 0.475 0.932
H 0.751 -3.962 1.048
O 1.347 -3.874 0.300
C -2.429 0.549 0.030
H 2.139 2.466 0.442
C -1.190 0.987 0.666

Structure: C=C[C@H](O/C=C/O)[C@H]1CO1